Fish of single atoms of Cl and Na, Na7Cl7, computed:

Start (Å):
Na (4.43, 1.01, 0.02); Cl (2.41, 2.16, -0.05); Na (0.27, 2.98, -0.06); Cl (-1.49, 1.89, 0.03); Na (-3.33, 0.52, -0.13); Cl (-4.98, -0.97, 0.12); Na (-6.61, -2.32, -0.01); Cl (-6.54, -0.02, -0.02); Na (-6.50, 2.39, -0.00); Cl (-4.90, 1.05, 0.09); Na (-1.46, -2.07, -0.07); Cl (0.34, -3.07, -0.06); Na (2.42, -2.14, -0.03); Cl (4.55, -1.07, 0.07)

Relaxed: Na7Cl7
Energy released: 625 kcal/mol, ±2%

Relaxed positions (Å):
Na 5.09 -0.19 0.16
Cl 3.85 1.99 0.10
Na 1.36 2.08 0.13
Cl -1.03 1.25 0.13
Na -3.61 1.74 0.06
Cl -4.20 -0.85 -0.10
Na -6.71 -1.17 -0.20
Cl -8.75 0.26 -0.20
Na -7.79 2.58 -0.11
Cl -5.46 3.47 0.01
Na -1.62 -1.34 -0.06
Cl 0.07 -3.22 -0.17
Na 2.53 -3.57 -0.01
Cl 4.87 -2.68 0.16

Heated to 2200 K, 1.5 ps at each temperature: Na4Cl4 and Na3Cl3